**Conformers (calculated, isolated molecules, atoms numbered as in the SMILES, hydrogens last, ±0.1 kcal/mol)**

**N#CCC[C@](O)(C#N)OC(F)(F)F**

conformer: shape, energy above the lowest (kcal/mol)
1: C2-C3-C4-C5 178°; C3-C4-C5-O6 -58°; C4-C5-O6-H18 -173°; C4-C5-O9-C10 165°; C5-O9-C10-F11 157°, 0.00
2: C2-C3-C4-C5 180°; C3-C4-C5-O6 -56°; C4-C5-O6-H18 -164°; C4-C5-O9-C10 -161°; C5-O9-C10-F11 84°, 0.23
3: C2-C3-C4-C5 75°; C3-C4-C5-O6 177°; C4-C5-O6-H18 -177°; C4-C5-O9-C10 165°; C5-O9-C10-F11 -82°, 1.17
4: C2-C3-C4-C5 -77°; C3-C4-C5-O6 59°; C4-C5-O6-H18 -174°; C4-C5-O9-C10 165°; C5-O9-C10-F11 -84°, 1.36
5: C2-C3-C4-C5 -176°; C3-C4-C5-O6 61°; C4-C5-O6-H18 57°; C4-C5-O9-C10 -167°; C5-O9-C10-F11 78°, 1.59

**N#CCCC(O)(O)C#N**

1: C2-C3-C4-C5 57°; C3-C4-C5-O6 46°; C4-C5-O6-H14 -178°; C4-C5-O7-H15 56°, 0.00
2: C2-C3-C4-C5 -179°; C3-C4-C5-O6 59°; C4-C5-O6-H14 180°; C4-C5-O7-H15 -56°, 0.83
3: C2-C3-C4-C5 -77°; C3-C4-C5-O6 174°; C4-C5-O6-H14 -179°; C4-C5-O7-H15 48°, 1.00
4: C2-C3-C4-C5 -176°; C3-C4-C5-O6 -179°; C4-C5-O6-H14 177°; C4-C5-O7-H15 63°, 1.19
5: C2-C3-C4-C5 180°; C3-C4-C5-O6 58°; C4-C5-O6-H14 -172°; C4-C5-O7-H15 166°, 1.89

**N#Cc1ccc([C@](O)(C#N)CC2CC2)cc1**

1: C5-C6-C7-O8 160°; C6-C7-O8-H19 165°; C6-C7-C11-C12 -178°; C7-C11-C12-C13 87°, 0.00
2: C5-C6-C7-O8 142°; C6-C7-O8-H19 -61°; C6-C7-C11-C12 57°; C7-C11-C12-C13 154°, 0.30
3: C5-C6-C7-O8 -25°; C6-C7-O8-H19 -62°; C6-C7-C11-C12 -60°; C7-C11-C12-C13 90°, 0.91
4: C5-C6-C7-O8 160°; C6-C7-O8-H19 179°; C6-C7-C11-C12 -172°; C7-C11-C12-C13 -151°, 1.32

**N#Cc1ccc([C@](O)(C#N)CC2CCC2)cc1**

1: C5-C6-C7-O8 -47°; C6-C7-O8-H20 -57°; C6-C7-C11-C12 60°; C7-C11-C12-C13 -79°, 0.00
2: C5-C6-C7-O8 -45°; C6-C7-O8-H20 -61°; C6-C7-C11-C12 58°; C7-C11-C12-C13 178°, 0.22
3: C5-C6-C7-O8 151°; C6-C7-O8-H20 -61°; C6-C7-C11-C12 -179°; C7-C11-C12-C13 -75°, 0.60
4: C5-C6-C7-O8 159°; C6-C7-O8-H20 171°; C6-C7-C11-C12 179°; C7-C11-C12-C13 73°, 0.66
5: C5-C6-C7-O8 -18°; C6-C7-O8-H20 -65°; C6-C7-C11-C12 -58°; C7-C11-C12-C13 83°, 0.85